Relaxed molecules, calculated positions (Å). Atoms in the order of the SMILES, hydrogens last

CC(C)[C@@H]1C=C1c1ccc(Cl)cc1

26
CC(C)[C@@H]1C=C1c1ccc(Cl)cc1
C 2.748 -0.883 0.227
C 2.269 -0.197 -1.048
C 2.187 1.308 -0.852
C 0.946 -0.798 -1.500
C -0.052 -0.027 -2.321
C -0.382 -0.232 -1.078
C -1.318 -0.087 0.010
C -2.484 0.671 -0.148
C -3.387 0.807 0.894
C -3.122 0.178 2.106
Cl -4.246 0.347 3.411
C -1.974 -0.580 2.289
C -1.075 -0.707 1.237
H 2.085 -0.641 1.061
H 3.752 -0.557 0.497
H 2.765 -1.968 0.113
H 3.001 -0.403 -1.836
H 1.881 1.815 -1.767
H 3.155 1.706 -0.549
H 1.460 1.559 -0.077
H 1.005 -1.875 -1.659
H -0.288 0.375 -3.289
H -2.677 1.155 -1.096
H -4.287 1.392 0.778
H -1.792 -1.060 3.238
H -0.177 -1.296 1.362

Double bond: C5=C6
Aromatic bonds: C7:C8, C7:C13, C8:C9, C9:C10, C10:C12, C12:C13

C/N=C(\CC#N)CC(C)(C)C

27
C/N=C(\CC#N)CC(C)(C)C
C 0.591 -1.535 -2.862
N 0.811 -1.383 -1.435
C -0.147 -1.047 -0.671
C -1.585 -0.820 -1.145
C -1.691 0.285 -2.096
N -1.743 1.166 -2.842
C 0.125 -0.888 0.800
C 0.354 0.557 1.293
C 0.684 0.475 2.781
C 1.529 1.185 0.547
C -0.889 1.428 1.112
H 0.778 -0.583 -3.360
H -0.418 -1.860 -3.130
H 1.303 -2.261 -3.245
H -2.232 -0.605 -0.298
H -1.961 -1.725 -1.626
H -0.706 -1.319 1.369
H 1.020 -1.469 1.019
H -0.142 0.036 3.342
H 0.874 1.470 3.185
H 1.572 -0.135 2.951
H 1.320 1.281 -0.518
H 2.428 0.581 0.657
H 1.731 2.181 0.944
H -1.115 1.610 0.061
H -0.729 2.400 1.579
H -1.762 0.973 1.586

Double bond: N2=C3
Triple bond: C5#N6

C=CCC(=O)C(=O)OC(F)(F)F

17
C=CCC(=O)C(=O)OC(F)(F)F
C 1.114 0.844 2.216
C 1.819 0.471 1.151
C 1.658 -0.860 0.466
C 0.869 -0.646 -0.800
O 1.328 -0.593 -1.910
C -0.644 -0.473 -0.579
O -1.232 -0.862 0.381
O -1.208 0.154 -1.654
C -2.568 0.353 -1.638
F -2.871 0.965 -2.764
F -2.941 1.115 -0.623
F -3.229 -0.790 -1.580
H 0.385 0.183 2.667
H 1.251 1.818 2.662
H 2.532 1.154 0.705
H 1.118 -1.549 1.114
H 2.620 -1.281 0.185

Double bonds: C1=C2, C4=O5, C6=O7